Computed conformers (isolated molecules, atoms numbered as in the SMILES, hydrogens last, from a machine-learned potential, ±0.4 kJ/mol):

CC(C)(C)/C=C\[C@H]1C[C@@H]1Oc1ccccc1

| conformer | shape | energy above the lowest (kJ/mol) |
| --- | --- | --- |
| 1 | C1-C2-C5-C6 -179°; C5-C6-C7-C8 148°; C8-C9-O10-C11 -149°; C9-O10-C11-C12 -180° | 0.00 |
| 2 | C1-C2-C5-C6 -61°; C5-C6-C7-C8 147°; C8-C9-O10-C11 83°; C9-O10-C11-C12 178° | 6.48 |
| 3 | C1-C2-C5-C6 -178°; C5-C6-C7-C8 143°; C8-C9-O10-C11 79°; C9-O10-C11-C12 2° | 6.65 |
| 4 | C1-C2-C5-C6 -139°; C5-C6-C7-C8 -155°; C8-C9-O10-C11 82°; C9-O10-C11-C12 179° | 10.00 |

NC[C@]12COCC[C@H]1C[C@H]2NC(=O)n1cncn1

| conformer | shape | energy above the lowest (kJ/mol) |
| --- | --- | --- |
| 1 | H19-N1-C2-C3 -159°; N1-C2-C3-C4 -172°; C9-C10-N11-C12 -167°; C10-N11-C12-O13 2°; N11-C12-N14-C15 -179°; C2 on C3 axial; C10 on C3 axial; C9 on C8 axial | 0.00 |
| 2 | H19-N1-C2-C3 66°; N1-C2-C3-C4 -66°; C9-C10-N11-C12 -159°; C10-N11-C12-O13 -1°; N11-C12-N14-C15 179°; hydrogen bond N1-H···O13 2.20 Å | 2.48 |
| 3 | H19-N1-C2-C3 173°; N1-C2-C3-C4 -56°; C9-C10-N11-C12 -86°; C10-N11-C12-O13 -4°; N11-C12-N14-C15 178°; hydrogen bond N11-H···O5 2.11 Å | 11.17 |
| 4 | H19-N1-C2-C3 -161°; N1-C2-C3-C4 -62°; C9-C10-N11-C12 -129°; C10-N11-C12-O13 4°; N11-C12-N14-C15 -179° | 12.20 |
| 5 | H19-N1-C2-C3 159°; N1-C2-C3-C4 66°; C9-C10-N11-C12 -83°; C10-N11-C12-O13 -4°; N11-C12-N14-C15 179°; hydrogen bond N11-H···O5 2.12 Å | 13.17 |

NC[C@]12COCC[C@@H]1C[C@H]2NC(=O)n1cncn1

| conformer | shape | energy above the lowest (kJ/mol) |
| --- | --- | --- |
| 1 | H19-N1-C2-C3 75°; N1-C2-C3-C4 -69°; C9-C10-N11-C12 173°; C10-N11-C12-O13 0°; N11-C12-N14-C15 -178°; C2 on C3 axial; C10 on C3 equatorial; C9 on C8 equatorial | 0.00 |
| 2 | H19-N1-C2-C3 164°; N1-C2-C3-C4 -86°; C9-C10-N11-C12 168°; C10-N11-C12-O13 -3°; N11-C12-N14-C15 179°; C2 on C3 axial; C10 on C3 equatorial; C9 on C8 equatorial | 0.94 |
| 3 | H19-N1-C2-C3 64°; N1-C2-C3-C4 -72°; C9-C10-N11-C12 -74°; C10-N11-C12-O13 1°; N11-C12-N14-C15 -180°; C2 on C3 axial; C10 on C3 equatorial; C9 on C8 equatorial | 7.10 |
| 4 | H19-N1-C2-C3 -165°; N1-C2-C3-C4 166°; C9-C10-N11-C12 171°; C10-N11-C12-O13 -1°; N11-C12-N14-C15 -179°; C2 on C3 axial; C10 on C3 equatorial; C9 on C8 equatorial | 8.31 |

NC[C@]12COCC[C@@H]1C[C@@H]2NC(=O)n1cncn1

| conformer | shape | energy above the lowest (kJ/mol) |
| --- | --- | --- |
| 1 | H19-N1-C2-C3 -170°; N1-C2-C3-C4 -72°; C9-C10-N11-C12 72°; C10-N11-C12-O13 1°; N11-C12-N14-C15 -179°; C2 on C3 axial; C10 on C3 equatorial; C9 on C8 equatorial; hydrogen bond N11-H···N1 2.04 Å | 0.00 |
| 2 | H19-N1-C2-C3 -74°; N1-C2-C3-C4 172°; C9-C10-N11-C12 140°; C10-N11-C12-O13 -3°; N11-C12-N14-C15 178°; C2 on C3 axial; C10 on C3 equatorial; C9 on C8 equatorial; hydrogen bond N11-H···N1 2.29 Å | 7.41 |
| 3 | H19-N1-C2-C3 71°; N1-C2-C3-C4 -63°; C9-C10-N11-C12 158°; C10-N11-C12-O13 2°; N11-C12-N14-C15 -178°; C2 on C3 axial; C10 on C3 equatorial; C9 on C8 equatorial | 12.93 |
| 4 | H19-N1-C2-C3 -49°; N1-C2-C3-C4 59°; C9-C10-N11-C12 -176°; C10-N11-C12-O13 -1°; N11-C12-N14-C15 180°; C2 on C3 axial; C10 on C3 equatorial; C9 on C8 equatorial; hydrogen bond N1-H···O5 2.12 Å | 17.62 |
| 5 | H19-N1-C2-C3 168°; N1-C2-C3-C4 175°; C9-C10-N11-C12 148°; C10-N11-C12-O13 -6°; N11-C12-N14-C15 178°; hydrogen bond N11-H···N1 2.29 Å | 22.55 |